Computed tautomers (gas phase, 298.15 K, ±0.3 to 0.8 kcal/mol)

tautomer A: tautomer B, ΔH (A to B) (kcal/mol), ΔG (A to B) (kcal/mol), B at equilibrium (%)
CC(O)=NCC(CO)C(C)C: CC(=O)NCC(CO)C(C)C, -15.9, -15.3, >99
C=C(O)NCC(CO)C(C)C: CC(=O)NCC(CO)C(C)C, -28.7, -28.8, >99
COC=C(O)NC(N)(OC#N)C(N)c1nn[nH]n1: COCC(=O)NC(N)(OC#N)C(N)c1nnn[nH]1, -24.0, -23.9, >99
COCC(O)=NC(N)(OC#N)C(N)c1nn[nH]n1: COCC(=O)NC(N)(OC#N)C(N)c1nnn[nH]1, -14.0, -14.7, >99
COCC(=O)NC(N)(OC#N)C(N)c1nn[nH]n1: COCC(=O)NC(N)(OC#N)C(N)c1nnn[nH]1, -5.3, -5.2, >99
COCC(O)=NC(N)(OC#N)C(N)c1nnn[nH]1: COCC(=O)NC(N)(OC#N)C(N)c1nnn[nH]1, -10.0, -11.0, >99
N=c1nno[nH]1: Nc1nnon1, -25.1, -25.0, >99